Acidities of COCC=CCS(C)(=O)=O, computed (isolated molecules, 298.15 K, machine-learned potential, ±2 kJ/mol)

{"ion_formed": "COCC=C[CH-]S(C)(=O)=O", "atom": "C", "deprotonation_enthalpy_kj_per_mol": 1463}
{"ion_formed": "[CH2-]S(=O)(=O)CC=CCOC", "atom": "C", "deprotonation_enthalpy_kj_per_mol": 1519}